**Reaction enthalpies from bond strengths (calculated, isolated molecules, 298.15 K, bond dissociation enthalpies in kJ/mol, machine-learned potential, ±2 kJ/mol)**

COC(=O)C(C)(N)C#N + OO (hydrogen peroxide) → NO (hydroxylamine) + COC(=O)C(C)(O)C#N; broken N-C in COC(=O)C(C)(N)C#N 304.2, O-O in OO (hydrogen peroxide) 209.5; formed N-O in NO (hydroxylamine) 265.9, C-O in COC(=O)C(C)(O)C#N 341.4; ΔH 513.7 - 607.3 = -93.6 kJ/mol

COC(=O)CC(N)C#N + ClCl (chlorine) → Cl (hydrogen chloride) + COC(=O)CC(N)(Cl)C#N; broken H-C in COC(=O)CC(N)C#N 343.9, Cl-Cl in ClCl (chlorine) 242.0; formed H-Cl in Cl (hydrogen chloride) 431.1, C-Cl in COC(=O)CC(N)(Cl)C#N 276.4; ΔH 585.9 - 707.5 = -121.6 kJ/mol